# Bond dissociation enthalpies of CC(=O)NCS(=O)(=O)NCF, computed (gas phase, 298.15 K, ±0.5 kcal/mol)

bond	radicals formed	bond dissociation enthalpy (kcal/mol)
C-F	[CH2]NS(=O)(=O)CNC(C)=O + fluorine atom, [F]	112.6
N-H	CC(=O)[N]CS(=O)(=O)NCF + hydrogen atom, [H]	109.6
N-H	CC(=O)NCS(=O)(=O)[N]CF + hydrogen atom, [H]	107.8
C-H	CC(=O)NCS(=O)(=O)N[CH]F + hydrogen atom, [H]	101.0
C-N	acetyl radical, C[C]=O + [NH]CS(=O)(=O)NCF	98.9
C-N	CC([NH])=O + [CH2]S(=O)(=O)NCF	98.8
C-H	[CH2]C(=O)NCS(=O)(=O)NCF + hydrogen atom, [H]	98.7
C-N	CC(=O)NCS([NH])(=O)=O + [CH2]F	96.6
C-H	CC(=O)N[CH]S(=O)(=O)NCF + hydrogen atom, [H]	94.0
C-C	methyl radical, [CH3] + O=[C]NCS(=O)(=O)NCF	92.0
N-S	CC(=O)NC[S](=O)=O + [NH]CF	75.3
C-S	[CH2]NC(C)=O + O=[S](=O)NCF	70.3